Geometry (calculated, isolated molecules, Å, at the energy minimum):

**N/C=N\C(=O)CCCO, C5H10N2O2**

Rotational constants (GHz): 2.793, 1.070, 0.825

19
N/C=N\C(=O)CCCO
H -2.44 0.28 0.32
H 1.98 2.70 -2.55
H 1.21 -1.08 0.23
C 0.03 -1.85 1.54
C -0.58 0.75 -0.53
C -0.96 -0.69 1.57
C 1.41 0.95 -1.70
O 1.32 -1.51 1.09
N 0.59 0.19 -1.03
N 1.27 2.23 -2.01
H 0.15 -2.24 2.55
O -0.90 1.93 -0.64
H -0.51 0.15 2.10
H -1.83 -1.01 2.15
H -1.62 -1.10 -0.45
H 2.32 0.48 -2.07
H -0.40 -2.66 0.93
C -1.48 -0.23 0.19
H 0.45 2.71 -1.67

**N#C[C@@H]1C=C[C@H](c2ccc(F)cc2)C=C1, C13H10FN**

Rotational constants (GHz): 1.342, 0.318, 0.284

25
N#C[C@@H]1C=C[C@H](c2ccc(F)cc2)C=C1
C 0.93 0.52 1.48
C -0.58 -3.24 -1.47
H 1.45 -0.28 2.00
C -0.52 -1.01 0.16
C 1.56 1.66 1.25
C -1.25 -3.28 -0.27
N 2.35 3.50 -1.56
C 0.15 -1.00 -1.06
C -1.22 -2.15 0.55
H -1.07 -0.01 1.95
C -1.12 1.39 0.36
C 0.92 2.83 0.53
H -1.01 3.34 -0.41
H 0.93 3.70 1.20
H 0.69 -0.12 -1.37
C 0.12 -2.12 -1.89
H 2.58 1.80 1.56
C 1.72 3.21 -0.64
H -2.14 1.26 0.03
H -1.74 -2.16 1.50
C -0.48 0.22 1.05
H -1.79 -4.17 0.02
C -0.50 2.55 0.12
H 0.64 -2.13 -2.84
F -0.61 -4.32 -2.27

**N#C[C@@H]1C=C[C@@H](c2ccc(F)cc2)C=C1, C13H10FN**

Rotational constants (GHz): 2.242, 0.256, 0.251

25
N#C[C@@H]1C=C[C@@H](c2ccc(F)cc2)C=C1
C 2.65 -1.49 1.90
F 2.78 -3.83 1.80
H -2.75 0.49 -2.07
C -1.23 0.94 0.71
C -2.29 1.10 -0.08
H -0.61 1.38 -3.13
C 0.29 1.10 -1.26
H 0.72 -3.74 0.25
C -0.76 1.26 -2.06
H -1.38 0.79 1.77
C 1.07 -2.77 0.59
H 3.51 -1.47 2.56
H 0.73 1.75 0.71
C 0.19 0.92 0.23
H -3.28 1.10 0.34
H 1.28 1.07 -1.68
C 0.89 -0.36 0.66
H -0.42 -1.64 -0.44
H 2.36 0.63 1.87
N -3.34 3.54 -2.28
C 0.44 -1.60 0.21
C -2.18 1.29 -1.57
C 2.16 -2.69 1.43
C -2.83 2.55 -1.97
C 2.00 -0.32 1.51

**CC(=O)OC/C(C#N)=N\O, C5H6N2O3**

Rotational constants (GHz): 2.286, 0.942, 0.771

16
CC(=O)OC/C(C#N)=N\O
C -0.71 0.25 -1.29
C -1.88 -0.25 -2.07
N 0.39 -2.70 0.11
C 1.00 -0.39 1.12
C 0.07 0.76 0.85
H -2.08 -1.28 -1.78
H -0.37 1.09 1.79
N 2.06 -0.31 1.83
H -2.76 0.35 -1.84
H 0.63 1.58 0.41
O -1.02 0.37 0.03
C 0.70 -1.69 0.58
O 0.39 0.49 -1.72
H 3.02 0.94 2.81
O 2.21 0.99 2.30
H -1.65 -0.20 -3.13

**NCS[C@H]1S[C@H]1OC(F)(F)F, C4H6F3NOS2**

Rotational constants (GHz): 1.165, 0.586, 0.449

17
NCS[C@H]1S[C@H]1OC(F)(F)F
C -0.12 -0.38 -1.27
O 0.54 0.78 -0.85
H 1.03 -0.61 1.47
H -1.34 -1.90 -0.28
C -1.26 -0.83 -0.43
F 2.21 0.55 -2.30
F 0.59 1.87 -2.79
N 0.56 -0.25 2.29
H -0.95 -1.67 2.22
S -1.86 0.14 0.93
S -1.71 -0.26 -2.09
H 0.56 -1.13 -1.66
H -1.32 -0.24 3.18
F 1.93 2.38 -1.19
C -0.84 -0.59 2.27
H 0.68 0.75 2.27
C 1.30 1.38 -1.78

**NCS[C@H]1S[C@@H]1OC(F)(F)F, C4H6F3NOS2**

Rotational constants (GHz): 2.126, 0.373, 0.344

17
NCS[C@H]1S[C@@H]1OC(F)(F)F
S -0.47 -1.39 0.16
H -1.40 0.39 -1.27
N 0.21 0.08 3.34
C 0.37 0.25 0.04
C -0.46 -0.13 -1.11
O 0.26 -0.35 -2.30
F 0.35 -1.02 -4.34
H 0.63 2.11 3.18
H 0.33 -0.78 2.83
F -0.84 -2.17 -2.97
F -1.53 -0.25 -3.62
S -0.14 1.63 1.02
C -0.44 -0.95 -3.29
H 1.43 0.15 -0.12
H 1.76 1.05 2.36
C 0.71 1.20 2.59
H -0.78 0.19 3.52